**Bond strengths, calculated (gas phase, 298.15 K, ±2 kJ/mol)**

CCC(CC=O)Cc1ccc(Cl)cc1

| bond | radicals formed | bond dissociation enthalpy (kJ/mol) |
| --- | --- | --- |
| C-H | CCC(CC=O)Cc1c[c]c(Cl)cc1 + [H] | 478 |
| C-H | CCC(CC=O)Cc1[c]cc(Cl)cc1 + [H] | 472 |
| C-C | [CH2]C(CC)CC=O + Clc1cc[c]cc1 | 436 |
| C-H | [CH2]CC(CC=O)Cc1ccc(Cl)cc1 + [H] | 421 |
| C-H | C[CH]C(CC=O)Cc1ccc(Cl)cc1 + [H] | 414 |
| C-Cl | CCC(CC=O)Cc1cc[c]cc1 + [Cl] | 407 |
| C-H | CC[C](CC=O)Cc1ccc(Cl)cc1 + [H] | 405 |
| C-H | CCC([CH]C=O)Cc1ccc(Cl)cc1 + [H] | 378 |
| C-C | [CH3] + [CH2]C(CC=O)Cc1ccc(Cl)cc1 | 375 |
| C-H | CCC(C[C]=O)Cc1ccc(Cl)cc1 + [H] | 373 |
| C-H | CCC([CH]c1ccc(Cl)cc1)CC=O + [H] | 372 |
| C-C | [CH2]C + O=CC[CH]Cc1ccc(Cl)cc1 | 365 |
| C-C | [CH2]C(CC)Cc1ccc(Cl)cc1 + [CH]=O | 352 |
| C-C | CC[CH]Cc1ccc(Cl)cc1 + [CH2]C=O | 343 |
| C-C | CC[CH]CC=O + [CH2]c1ccc(Cl)cc1 | 319 |

CCC(CC=O)S(C)=O

| bond | radicals formed | bond dissociation enthalpy (kJ/mol) |
| --- | --- | --- |
| C-H | [CH2]CC(CC=O)S(C)=O + [H] | 426 |
| C-H | [CH2]S(=O)C(CC)CC=O + [H] | 419 |
| C-H | C[CH]C(CC=O)S(C)=O + [H] | 405 |
| C-H | CC[C](CC=O)S(C)=O + [H] | 401 |
| C-H | CCC(C[C]=O)S(C)=O + [H] | 377 |
| C-H | CCC([CH]C=O)S(C)=O + [H] | 370 |
| C-C | [CH3] + [CH2]C(CC=O)S(C)=O | 366 |
| C-C | [CH2]C + CS(=O)[CH]CC=O | 362 |
| C-C | [CH2]C(CC)S(C)=O + [CH]=O | 340 |
| C-C | CC[CH]S(C)=O + [CH2]C=O | 338 |
| C-S | CCC(CC=O)[S]=O + [CH3] | 225 |
| C-S | CC[CH]CC=O + C[S]=O | 222 |